## Reaction thermochemistry (calculated, isolated molecules, 298.15 K, from a machine-learned potential, ±0.03 eV)

reaction: type; ΔH (eV); Gibbs energy of reaction (eV)
CSC1CN(C=O)CO1 + hydrogen peroxide, OO → CS(=O)C1CN(C=O)CO1 + water, O: oxidation of the sulfur atom with hydrogen peroxide; -2.204; -2.139
CSC1CN(C=O)CO1 + chlorine, ClCl → CSC1OCN(C=O)C1Cl + hydrogen chloride, Cl: chlorination of a saturated carbon; -1.259; -1.244
CSC1CN(C=O)CO1 + hydrogen peroxide, OO → CSC1CN(C(=O)O)CO1 + water, O: oxidation of the C(=O)-H group with hydrogen peroxide; -3.637; -3.582
CSC1CN(C=O)CO1 + chlorine, ClCl → O=CN1COC(SCCl)C1 + hydrogen chloride, Cl: chlorination of a saturated carbon; -1.179; -1.140
CC1CC(C2CC2)CCC1=O + hydrogen cyanide, C#N → CC1CC(C2CC2)CCC1(O)C#N: addition of hydrogen cyanide to the carbonyl group; -0.571; -0.068
CC1CC(C2CC2)CCC1=O + chlorine, ClCl → CC1CC(C2CC2)C(Cl)CC1=O + hydrogen chloride, Cl: chlorination of a saturated carbon; -1.331; -1.298
CC1CC(C2CC2)CCC1=O + methylamine, CN → CN=C1CCC(C2CC2)CC1C + water, O: imine formation with methylamine; 0.010; 0.068
CC1CC(C2CC2)CCC1=O + water, O → CC1CC(C2CC2)CCC1(O)O: hydration of the carbonyl group; -0.285; 0.238
CC1CC(C2CC2)CCC1=O + hydrogen, [H][H] → CCCC1CCC(=O)C(C)C1: opening of the three-membered ring with hydrogen; -1.531; -1.202
CC1CC(C2CC2)CCC1=O + hydrogen, [H][H] → CC1CC(C2CC2)CCC1O: hydrogenation of the C=O bond; -0.637; -0.245
CC1CC(C2CC2)CCC1=O + hydroxylamine, NO → CC1CC(C2CC2)CCC1=NO + water, O: oxime formation; -0.451; -0.373
CC1CC(C2CC2)CCC1=O + chlorine, ClCl → CC1CC(C2(Cl)CC2)CCC1=O + hydrogen chloride, Cl: chlorination of a saturated carbon; -1.237; -1.193
CC(C)C1C(C)(C(F)(F)F)CCC(C)(C)C1(Br)C(N)=O + methane, C → CC1C(C)(C(F)(F)F)CCC(C)(C)C1(Br)C(N)=O + propane, CCC: exchange of groups with methane; -0.202; -0.331
CC(C)C1C(C)(C(F)(F)F)CCC(C)(C)C1(Br)C(N)=O → CC(C)C1=C(C(N)=O)C(C)(C)CCC1(C)C(F)(F)F + hydrogen bromide, Br: loss of hydrogen bromide; 0.344; -0.229
CC(C)C1C(C)(C(F)(F)F)CCC(C)(C)C1(Br)C(N)=O + chlorine, ClCl → CC(C)(Cl)C1C(C)(C(F)(F)F)CCC(C)(C)C1(Br)C(N)=O + hydrogen chloride, Cl: chlorination of a saturated carbon; -0.876; -0.807
CC(C)C1C(C)(C(F)(F)F)CCC(C)(C)C1(Br)C(N)=O + water, O → CC(C)C1C(C)(C(F)(F)F)CCC(C)(C)C1(Br)C(=O)O + ammonia, N: hydrolysis of the C(=O)-N bond; 0.250; 0.248
CC(C)C1C(C)(C(F)(F)F)CCC(C)(C)C1(Br)C(N)=O + ammonia, N → CC(C)C1C(C)(C(F)(F)F)CCC(C)(C)C1(N)C(N)=O + hydrogen bromide, Br: exchange of bromine for amino; 0.077; 0.106
CC(C)C1C(C)(C(F)(F)F)CCC(C)(C)C1(Br)C(N)=O + hydrogen chloride, Cl → CC(C)C1C(C)(C(F)(F)F)CCC(C)(C)C1(Cl)C(N)=O + hydrogen bromide, Br: exchange of bromine for chlorine; 0.073; 0.063
CC(C)C1C(C)(C(F)(F)F)CCC(C)(C)C1(Br)C(N)=O + chlorine, ClCl → CC(CCl)C1C(C)(C(F)(F)F)CCC(C)(C)C1(Br)C(N)=O + hydrogen chloride, Cl: chlorination of a saturated carbon; -1.123; -1.092
CC(C)C1C(C)(C(F)(F)F)CCC(C)(C)C1(Br)C(N)=O + methane, C → CC(C)C1C(C)(C)CCC(C)(C)C1(Br)C(N)=O + fluoroform, FC(F)F: exchange of groups with methane; 0.289; 0.197